**Loss of hydrogen from the alcohol by substituent (calculated, isolated molecules, 298.15 K, ±0.6 kcal/mol)**

substituent	molecule	product	reaction enthalpy (kcal/mol)
dimethylamino	CN(C)C(O)C(=O)OCC1CC1	CN(C)C(=O)C(=O)OCC1CC1 + [H][H]	7.4
acetamido	CC(=O)NC(O)C(=O)OCC1CC1	CC(=O)NC(=O)C(=O)OCC1CC1 + [H][H]	12.8
mercapto	O=C(OCC1CC1)C(O)S	O=C(S)C(=O)OCC1CC1 + [H][H]	15.7
fluoro	O=C(OCC1CC1)C(O)F	O=C(F)C(=O)OCC1CC1 + [H][H]	16.5
cyclopropyl	O=C(OCC1CC1)C(O)C1CC1	O=C(OCC1CC1)C(=O)C1CC1 + [H][H]	19.4
phenyl	O=C(OCC1CC1)C(O)c1ccccc1	O=C(OCC1CC1)C(=O)c1ccccc1 + [H][H]	20.6
vinyl	C=CC(O)C(=O)OCC1CC1	C=CC(=O)C(=O)OCC1CC1 + [H][H]	20.8
bromo	O=C(OCC1CC1)C(O)Br	O=C(Br)C(=O)OCC1CC1 + [H][H]	21.5
methyl	CC(O)C(=O)OCC1CC1	CC(=O)C(=O)OCC1CC1 + [H][H]	21.5
acetyl	CC(=O)C(O)C(=O)OCC1CC1	CC(=O)C(=O)C(=O)OCC1CC1 + [H][H]	26.9
cyano	N#CC(O)C(=O)OCC1CC1	N#CC(=O)C(=O)OCC1CC1 + [H][H]	27.3
formyl	O=CC(O)C(=O)OCC1CC1	O=CC(=O)C(=O)OCC1CC1 + [H][H]	27.6